## Computed deprotonation enthalpies (gas phase, 298.15 K, ±0.02 eV)

### C#CC1COC(C(F)(F)F)C1

| ion formed | atom | deprotonation enthalpy (eV) |
| --- | --- | --- |
| [C-]#CC1COC(C(F)(F)F)C1 | C | 16.064 |

### C#CC1COC(C)C1

| ion formed | atom | deprotonation enthalpy (eV) |
| --- | --- | --- |
| [C-]#CC1COC(C)C1 | C | 16.309 |